# Computed vibrations (isolated molecules, harmonic)

## C=C[C@H](OC/C=C/CC(C)=O)OC(F)(F)F, C10H13F3O3

Harmonic vibrations (cm^-1): 23, 27, 31, 42, 54, 66, 78, 92, 131, 138, 173, 224, 264, 278, 299, 351, 381, 414, 423, 438, 478, 504, 526, 552, 591, 623, 633, 694, 716, 770, 818, 876, 884, 938, 960, 977, 1000, 1006, 1006, 1014, 1019, 1045, 1099, 1129, 1155, 1175, 1200, 1212, 1255, 1269, 1280, 1299, 1308, 1330, 1332, 1356, 1370, 1395, 1401, 1417, 1467, 1475, 1477, 1488, 1508, 1705, 1720, 1778, 3025, 3044, 3056, 3060, 3114, 3119, 3120, 3150, 3150, 3156, 3165, 3191, 3247
Zero-point energy: 584.7 kJ/mol
Entropy at 298.15 K (vibrations below 60 cm^-1 counted as 60): 568.5 J/(mol K)
Rotational constants (GHz): 0.786, 0.246, 0.217

## C=C[C@H](OC/C=C\CC(C)=O)Oc1ccccc1, C15H18O3

Harmonic vibrations (cm^-1): 23, 28, 43, 64, 82, 87, 100, 103, 117, 129, 166, 194, 229, 259, 293, 300, 356, 382, 388, 420, 426, 451, 468, 516, 583, 602, 612, 632, 667, 699, 703, 748, 766, 834, 842, 848, 864, 904, 922, 943, 956, 969, 979, 989, 998, 1013, 1017, 1029, 1040, 1045, 1054, 1083, 1103, 1135, 1146, 1170, 1188, 1192, 1205, 1240, 1268, 1277, 1291, 1308, 1328, 1358, 1358, 1367, 1376, 1394, 1422, 1450, 1459, 1472, 1473, 1482, 1492, 1508, 1531, 1638, 1650, 1700, 1721, 1775, 2966, 2989, 3024, 3038, 3051, 3096, 3112, 3144, 3151, 3162, 3173, 3182, 3185, 3194, 3204, 3211, 3231, 3240
Zero-point energy: 782.3 kJ/mol
Entropy at 298.15 K (vibrations below 60 cm^-1 counted as 60): 577.7 J/(mol K)
Rotational constants (GHz): 0.501, 0.393, 0.254

## C=C[C@H](OC/C=C/CC(C)=O)[S@](C)=O, C10H16O3S

Harmonic vibrations (cm^-1): 26, 30, 49, 63, 73, 93, 99, 114, 162, 174, 194, 214, 241, 274, 285, 301, 318, 348, 377, 410, 441, 465, 472, 588, 617, 693, 702, 749, 801, 832, 858, 921, 945, 951, 966, 973, 975, 1006, 1020, 1021, 1037, 1072, 1093, 1127, 1148, 1184, 1188, 1218, 1229, 1301, 1314, 1319, 1329, 1331, 1359, 1367, 1399, 1410, 1453, 1456, 1469, 1472, 1475, 1486, 1505, 1688, 1734, 1771, 3019, 3040, 3045, 3046, 3054, 3067, 3100, 3116, 3136, 3143, 3151, 3165, 3165, 3169, 3180, 3240
Zero-point energy: 643.7 kJ/mol
Entropy at 298.15 K (vibrations below 60 cm^-1 counted as 60): 555.9 J/(mol K)
Rotational constants (GHz): 0.948, 0.330, 0.292

## C=C[C@H](OC/C=C\CC(C)=O)[S@@](C)=O, C10H16O3S

Harmonic vibrations (cm^-1): 45, 53, 62, 75, 89, 98, 111, 122, 166, 182, 208, 214, 228, 271, 308, 320, 338, 380, 413, 434, 448, 508, 523, 554, 575, 633, 692, 738, 785, 845, 868, 917, 946, 956, 957, 964, 986, 1004, 1010, 1017, 1031, 1042, 1069, 1120, 1146, 1181, 1194, 1238, 1264, 1278, 1307, 1311, 1327, 1343, 1372, 1389, 1393, 1438, 1460, 1463, 1467, 1468, 1478, 1490, 1521, 1685, 1712, 1764, 3041, 3046, 3050, 3068, 3082, 3104, 3120, 3140, 3146, 3154, 3157, 3161, 3165, 3173, 3174, 3243
Zero-point energy: 646.1 kJ/mol
Entropy at 298.15 K (vibrations below 60 cm^-1 counted as 60): 544.7 J/(mol K)
Rotational constants (GHz): 0.772, 0.496, 0.445

## C=C[C@H](OC/C=C\CC(C)=O)SC, C10H16O2S

Harmonic vibrations (cm^-1): 19, 29, 36, 58, 62, 91, 107, 116, 152, 163, 188, 215, 246, 297, 322, 370, 379, 447, 494, 529, 570, 586, 608, 650, 729, 764, 785, 837, 900, 922, 945, 947, 974, 982, 991, 1000, 1012, 1019, 1031, 1052, 1088, 1128, 1148, 1186, 1248, 1267, 1275, 1303, 1318, 1320, 1353, 1361, 1396, 1398, 1431, 1445, 1469, 1469, 1479, 1480, 1493, 1508, 1687, 1697, 1776, 3011, 3040, 3052, 3055, 3059, 3111, 3113, 3127, 3145, 3154, 3157, 3158, 3165, 3177, 3180, 3255
Zero-point energy: 635.9 kJ/mol
Entropy at 298.15 K (vibrations below 60 cm^-1 counted as 60): 538.9 J/(mol K)
Rotational constants (GHz): 1.195, 0.386, 0.325